## Calculated conformers (gas phase, atoms numbered as in the SMILES, hydrogens last, machine-learned potential, ±0.1 kcal/mol)

### COc1ccc(/C=C/C=C\C=C/CC(C)=O)cc1

conformer: shape | relative energy (kcal/mol)
1: C1-O2-C3-C4 -180°; C5-C6-C7-C8 -3°; C7-C8-C9-C10 171°; C9-C10-C11-C12 -53°; C11-C12-C13-C14 117° | 0.00
2: C1-O2-C3-C4 179°; C5-C6-C7-C8 -2°; C7-C8-C9-C10 179°; C9-C10-C11-C12 -176°; C11-C12-C13-C14 102° | 0.78
3: C1-O2-C3-C4 1°; C5-C6-C7-C8 -179°; C7-C8-C9-C10 -179°; C9-C10-C11-C12 179°; C11-C12-C13-C14 -151° | 1.32
4: C1-O2-C3-C4 180°; C5-C6-C7-C8 177°; C7-C8-C9-C10 -180°; C9-C10-C11-C12 -179°; C11-C12-C13-C14 -77° | 1.36
5: C1-O2-C3-C4 -179°; C5-C6-C7-C8 -171°; C7-C8-C9-C10 -177°; C9-C10-C11-C12 179°; C11-C12-C13-C14 -74° | 1.42

### COc1ccc(/C=C/C=C\C=C\CC(C)=O)cc1

1: C1-O2-C3-C4 0°; C5-C6-C7-C8 177°; C7-C8-C9-C10 179°; C9-C10-C11-C12 180°; C11-C12-C13-C14 -130° | 0.00
2: C1-O2-C3-C4 1°; C5-C6-C7-C8 0°; C7-C8-C9-C10 180°; C9-C10-C11-C12 180°; C11-C12-C13-C14 -130° | 0.24
3: C1-O2-C3-C4 179°; C5-C6-C7-C8 177°; C7-C8-C9-C10 179°; C9-C10-C11-C12 179°; C11-C12-C13-C14 107° | 0.47
4: C1-O2-C3-C4 -179°; C5-C6-C7-C8 -172°; C7-C8-C9-C10 -178°; C9-C10-C11-C12 180°; C11-C12-C13-C14 21° | 0.67
5: C1-O2-C3-C4 0°; C5-C6-C7-C8 -7°; C7-C8-C9-C10 -175°; C9-C10-C11-C12 42°; C11-C12-C13-C14 119° | 1.08

### C#CC/C=C\[C@H](O)F

1: C2-C3-C4-C5 95°; C4-C5-C6-O7 -34°; C5-C6-O7-H15 -40° | 0.00
2: C2-C3-C4-C5 -73°; C4-C5-C6-O7 80°; C5-C6-O7-H15 -48° | 0.17
3: C2-C3-C4-C5 -127°; C4-C5-C6-O7 -121°; C5-C6-O7-H15 179° | 0.80
4: C2-C3-C4-C5 -119°; C4-C5-C6-O7 97°; C5-C6-O7-H15 -42° | 1.05
5: C2-C3-C4-C5 146°; C4-C5-C6-O7 134°; C5-C6-O7-H15 -47° | 1.12

### CN(C)[C@H]1CO[C@H]([N+](=O)[O-])C1

1: C1-N2-C4-C5 64°; O6-C7-N8-O9 -25° | 0.00
2: C1-N2-C4-C5 173°; O6-C7-N8-O9 -28° | 1.22
3: C1-N2-C4-C5 -52°; O6-C7-N8-O9 154° | 1.37
4: C1-N2-C4-C5 -71°; O6-C7-N8-O9 157° | 1.74
5: C1-N2-C4-C5 49°; O6-C7-N8-O9 -33° | 2.51

### N#C[C@H]1C[C@H](S)C(=O)O1

conformer: shape; relative energy (kcal/mol)
1: C4-C5-S6-H14 -162°; 0.00
2: C4-C5-S6-H14 -158°; 0.27
3: C4-C5-S6-H14 66°; 1.56
4: C4-C5-S6-H14 60°; 1.91

### CO[C@H]1COC[C@H](CNC(C)(C)C)C1

conformer: shape | relative energy (kcal/mol)
1: C1-O2-C3-C4 66°; C6-C7-C8-N9 175°; C7-C8-N9-C10 176°; C8-N9-C10-C11 -69°; O2 on C3 axial; C8 on C7 equatorial | 0.00
2: C1-O2-C3-C4 64°; C6-C7-C8-N9 -60°; C7-C8-N9-C10 -163°; C8-N9-C10-C11 72°; O2 on C3 axial; C8 on C7 equatorial | 0.37
3: C1-O2-C3-C4 168°; C6-C7-C8-N9 -61°; C7-C8-N9-C10 -167°; C8-N9-C10-C11 72°; O2 on C3 axial; C8 on C7 equatorial | 0.92
4: C1-O2-C3-C4 168°; C6-C7-C8-N9 -64°; C7-C8-N9-C10 167°; C8-N9-C10-C11 -72°; O2 on C3 axial; C8 on C7 equatorial | 0.93
5: C1-O2-C3-C4 173°; C6-C7-C8-N9 178°; C7-C8-N9-C10 -102°; C8-N9-C10-C11 59°; O2 on C3 axial; C8 on C7 equatorial | 1.32